**Enthalpies of isomers (calculated, isolated molecules, 298.15 K)**

**C11H6BrFN4O5S (±1.4 kJ/mol)**

isomer	ΔH relative to the lowest isomer listed (kJ/mol)
N[C@H](F)c1onc(/C(Br)=C\c2nc(C(=O)C(=O)O)ns2)c1C=O	0
N[C@H](F)c1onc(/C(Br)=C/c2nc(C(=O)C(=O)O)ns2)c1C=O	32

**C5H11N5OSi (±0.9 kJ/mol)**

isomer	ΔH relative to the lowest isomer listed (kJ/mol)
C[Si](C)(C)/C(=N\O)c1nnn[nH]1	13
C[Si](C)(C)/C(=N/O)c1nnn[nH]1	0

**C8H11Cl (±0.8 kJ/mol)**

isomer	ΔH relative to the lowest isomer listed (kJ/mol)
Cl/C(=C/C1CC1)C1CC1	7
Cl/C(=C\C1CC1)C1CC1	0

**C9H11NOS (±0.9 kJ/mol)**

isomer	ΔH relative to the lowest isomer listed (kJ/mol)
C/N=C(/Cc1cccs1)C(C)=O	14
C/N=C(\Cc1cccs1)C(C)=O	0

**C5H9BO4 (±0.8 kJ/mol)**

isomer	ΔH relative to the lowest isomer listed (kJ/mol)
OB(O)CO/C=C\[C@H]1CO1	8
OB(O)CO/C=C/[C@H]1CO1	0

**C9H9F3O2 (±1 kJ/mol)**

isomer	ΔH relative to the lowest isomer listed (kJ/mol)
C=C/C=C(/C(=C)C)C(=O)OC(F)(F)F	7
C=C/C=C(\C(=C)C)C(=O)OC(F)(F)F	0

**C7H13NO2 (±1.9 kJ/mol)**

isomer	ΔH relative to the lowest isomer listed (kJ/mol)
CCCC(=O)NCC(C)=O	0
C=C(C)COC(=N)CCO	142
C=CCCCCC[N+](=O)[O-]	357
CC#CC(O)(O)CN(C)C	248
C=CCCC(=O)[C@H](O)CN	124
N[C@H](CC(=O)O)CC1CC1	71

**C12H15BrO2 (±3 kJ/mol)**

isomer	ΔH relative to the lowest isomer listed (kJ/mol)
COc1ccc(CC[C@H](Br)C(C)=O)cc1	85
CC(C)(C)c1cccc(C(=O)OCBr)c1	10
C[C@H](CBr)OC(=O)CCc1ccccc1	0
C[C@H](CCc1ccccc1)OC(=O)CBr	13